Conformers of N/C=C/C(=O)OCCC(=O)O, computed (isolated molecules, atoms numbered as in the SMILES, hydrogens last, ±0.004 eV):

conformer: shape | ΔE (eV)
- 1: H12-N1-C2-C3 -14°; C2-C3-C4-O5 0°; C3-C4-O6-C7 -179°; C4-O6-C7-C8 -79°; O6-C7-C8-C9 -174° | 0.000
- 2: H12-N1-C2-C3 -162°; C2-C3-C4-O5 0°; C3-C4-O6-C7 -180°; C4-O6-C7-C8 80°; O6-C7-C8-C9 68° | 0.002
- 3: H12-N1-C2-C3 14°; C2-C3-C4-O5 0°; C3-C4-O6-C7 180°; C4-O6-C7-C8 -81°; O6-C7-C8-C9 -67° | 0.002
- 4: H12-N1-C2-C3 -162°; C2-C3-C4-O5 0°; C3-C4-O6-C7 178°; C4-O6-C7-C8 -179°; O6-C7-C8-C9 69° | 0.014
- 5: H12-N1-C2-C3 15°; C2-C3-C4-O5 0°; C3-C4-O6-C7 -179°; C4-O6-C7-C8 -179°; O6-C7-C8-C9 -179° | 0.029